# Bond lengths and angles of CP(C)[C@@]1(B(O)O)C[C@H](F)C[C@@H](C=O)S1, calculated (isolated molecules, atoms numbered as in the SMILES, hydrogens last)

bond: length (Å)
C1-P2: 1.838
P2-C3: 1.838
P2-C4: 1.877
C4-B5: 1.599
B5-O6: 1.361
B5-O7: 1.357
C4-C8: 1.537
C8-C9: 1.517
C9-F10: 1.402
C9-C11: 1.514
C11-C12: 1.514
C12-C13: 1.509
C13=O14: 1.205
C12-S15: 1.825
S15-C4: 1.827
C1-H16: 1.090
C1-H17: 1.089
C1-H18: 1.089
C3-H19: 1.090
C3-H20: 1.090
C3-H21: 1.089
O6-H22: 0.964
O7-H23: 0.959
C8-H24: 1.093
C8-H25: 1.091
C9-H26: 1.090
C11-H27: 1.091
C11-H28: 1.090
C12-H29: 1.095
C13-H30: 1.104

angle: value (degrees)
C1-P2-C3: 99.0
C1-P2-C4: 103.0
C3-P2-C4: 101.4
P2-C4-B5: 105.2
P2-C4-C8: 106.6
P2-C4-S15: 110.6
B5-C4-C8: 112.5
B5-C4-S15: 111.1
C8-C4-S15: 110.6
C4-B5-O6: 122.4
C4-B5-O7: 117.8
O6-B5-O7: 119.7
C4-C8-C9: 114.4
C8-C9-F10: 108.4